Calculated conformers (isolated molecules, atoms numbered as in the SMILES, hydrogens last, ±0.1 kcal/mol)

O[C@@H](c1ccnnc1)c1cccc(CS[C@H]2CCCCN2)c1:

conformer: shape, relative energy (kcal/mol)
- 1: H23-O1-C2-C3 -167°; O1-C2-C3-C4 5°; O1-C2-C9-C10 125°; C12-C13-C14-S15 132°; C13-C14-S15-C16 -52°; S15 on C16 equatorial, 0.00
- 2: H23-O1-C2-C3 -172°; O1-C2-C3-C4 -168°; O1-C2-C9-C10 -43°; C12-C13-C14-S15 -121°; C13-C14-S15-C16 65°; S15 on C16 equatorial, 2.45
- 3: H23-O1-C2-C3 -167°; O1-C2-C3-C4 8°; O1-C2-C9-C10 132°; C12-C13-C14-S15 -112°; C13-C14-S15-C16 59°; S15 on C16 equatorial, 2.67
- 4: H23-O1-C2-C3 -171°; O1-C2-C3-C4 -3°; O1-C2-C9-C10 -59°; C12-C13-C14-S15 88°; C13-C14-S15-C16 -161°; S15 on C16 equatorial, 3.01
- 5: H23-O1-C2-C3 -175°; O1-C2-C3-C4 164°; O1-C2-C9-C10 -55°; C12-C13-C14-S15 84°; C13-C14-S15-C16 -162°; S15 on C16 equatorial, 3.67

O[C@@H](c1ccnnn1)[C@@H]1C[C@H]2COCC[C@@H]2N1:

- 1: H18-O1-C2-C3 6°; O1-C2-C3-C4 179°; O1-C2-C9-C10 55°; C10 on C11 equatorial; N17 on C16 equatorial; hydrogen bond O1-H···N8 1.96 Å, 0.00
- 2: H18-O1-C2-C3 -152°; O1-C2-C3-C4 23°; O1-C2-C9-C10 176°; C10 on C11 equatorial; N17 on C16 equatorial; hydrogen bond O1-H···N17 2.18 Å, 0.96
- 3: H18-O1-C2-C3 -179°; O1-C2-C3-C4 15°; O1-C2-C9-C10 -67°; C10 on C11 equatorial; N17 on C16 equatorial; hydrogen bond N17-H···N8 2.20 Å, 1.25
- 4: H18-O1-C2-C3 74°; O1-C2-C3-C4 23°; O1-C2-C9-C10 65°; C10 on C11 equatorial; N17 on C16 equatorial; hydrogen bond N17-H···O1 2.27 Å, 1.92
- 5: H18-O1-C2-C3 -87°; O1-C2-C3-C4 -3°; O1-C2-C9-C10 66°; hydrogen bond O1-H···N17 2.09 Å, 2.02

O[C@@H](c1ccnnn1)C1CCCCCC1:

- 1: H16-O1-C2-C3 -45°; O1-C2-C3-C4 -134°; O1-C2-C9-C10 179°; hydrogen bond O1-H···N8 2.22 Å, 0.00
- 2: H16-O1-C2-C3 71°; O1-C2-C3-C4 32°; O1-C2-C9-C10 -60°, 0.72
- 3: H16-O1-C2-C3 70°; O1-C2-C3-C4 47°; O1-C2-C9-C10 -176°, 0.83
- 4: H16-O1-C2-C3 -179°; O1-C2-C3-C4 38°; O1-C2-C9-C10 -174°, 1.79
- 5: H16-O1-C2-C3 69°; O1-C2-C3-C4 44°; O1-C2-C9-C10 180°, 1.92

O[C@@H](c1ccnnn1)c1ccco1:

- 1: H14-O1-C2-C3 8°; O1-C2-C3-C4 175°; O1-C2-C9-C10 -16°; hydrogen bond O1-H···N8 1.96 Å, 0.00
- 2: H14-O1-C2-C3 0°; O1-C2-C3-C4 178°; O1-C2-C9-C10 113°; hydrogen bond O1-H···N8 1.98 Å, 0.49
- 3: H14-O1-C2-C3 -166°; O1-C2-C3-C4 15°; O1-C2-C9-C10 -128°, 0.96
- 4: H14-O1-C2-C3 -167°; O1-C2-C3-C4 21°; O1-C2-C9-C10 118°, 1.15
- 5: H14-O1-C2-C3 -99°; O1-C2-C3-C4 13°; O1-C2-C9-C10 128°, 1.72